Bonds broken and formed, calculated (gas phase, 298.15 K, bond dissociation enthalpies in kJ/mol, machine-learned potential, ±2 kJ/mol)

CCC(CC(C)C)=NC + ammonia, N → methylamine, CN + CN=C(C)CC(C)C; broken C-C in CCC(CC(C)C)=NC 329.6, N-H in ammonia, N 448.6; formed C-N in methylamine, CN 352.4, C-H in CN=C(C)CC(C)C 384.2; ΔH 778.2 - 736.6 = 41.6 kJ/mol